**Computed tautomers (gas phase, 298.15 K, from a machine-learned potential, ±0.5 kcal/mol)**

tautomer A: tautomer B | ΔH (A to B) (kcal/mol) | ΔG (A to B) (kcal/mol)
CC(=O)c1nc(C2CC2)c[nH]1: CC(=O)c1ncc(C2CC2)[nH]1 | -0.4 | -0.5
CC(=O)c1nc(C2CC2)c[nH]1: CC(O)=C1N=CC(C2CC2)=N1 | 13.0 | 13.8
CC(=O)c1nc(C2CC2)c[nH]1: C=C(O)C1N=CC(C2CC2)=N1 | 31.2 | 32.3
CC(=O)c1nc(C2CC2)c[nH]1: C=C(O)c1nc(C2CC2)c[nH]1 | 10.3 | 11.2
O=C(O)C(Br)Cc1ccccc1: OC(O)=C(Br)Cc1ccccc1 | 22.3 | 22.0
CSCC(=O)N(C)C[N+](=O)[O-]: CSC=C(O)N(C)C=[N+]([O-])O | 30.6 | 30.3
CSCC(=O)N(C)C[N+](=O)[O-]: CSCC(=O)N(C)C=[N+]([O-])O | 14.6 | 14.0
CSCC(=O)N(C)C[N+](=O)[O-]: CSC=C(O)N(C)C[N+](=O)[O-] | 16.1 | 16.2
CC(=O)Oc1cc(Cl)no1: C=C(O)Oc1cc(Cl)no1 | 26.3 | 26.4
Cc1ncc(CO)s1: C=C1NC=C(CO)S1 | 22.7 | 22.7